Isomers, computed (isolated molecules, 298.15 K, ±0.011 eV):

**C14H18N4O2S**

isomer: enthalpy above the lowest of these (eV)
c1cc(/N=N/[C@H]2COC[C@H]3[C@H]2CC[C@H]2SCO[C@@H]32)ncn1: 0.000
c1cc(/N=N/[C@H]2COC[C@@H]3[C@H]2CC[C@H]2SCO[C@@H]32)ncn1: 0.123
c1cc(/N=N/[C@H]2COC[C@H]3[C@@H]2CC[C@@H]2SCO[C@@H]32)ncn1: 0.176
c1cc(/N=N/[C@H]2COC[C@@H]3[C@@H]2CC[C@H]2SCO[C@H]32)ncn1: 0.394

**C7H9ClO2**

CC(=O)/C=C\[C@H](C=O)CCl: 0.000
CC(=O)/C=C/[C@H](C=O)CCl: 0.016